Proton affinities, computed (gas phase, 298.15 K, from a machine-learned potential, ±0.5 kcal/mol)

**O=C(N[SiH3])NCO**

ion formed	atom	proton affinity (kcal/mol)
OCNC(=[OH+])N[SiH3]	O	212.9

**CC(=O)OCNC(=O)c1cccc(O)c1**

ion formed	atom	proton affinity (kcal/mol)
CC(=O)OCNC(=[OH+])c1cccc(O)c1	O	215.1
CC(=O)OCNC(=O)c1cccc([OH2+])c1	O	185.9

**CC(=O)OC(C=O)CN(C)C**

ion formed	atom	proton affinity (kcal/mol)
CC(=O)OC(C=O)C[NH+](C)C	N	232.4

**CS(=O)C1C=CNC=C1**

ion formed	atom	proton affinity (kcal/mol)
CS(=O)C1C=C[NH2+]C=C1	N	211.4

**COC(=O)CC(=O)NCN(C)C**

ion formed	atom	proton affinity (kcal/mol)
COC(=O)CC(=O)NC[NH+](C)C	N	235.4

**COC(=O)COC(=O)C(N)Br**

ion formed	atom	proton affinity (kcal/mol)
COC(=O)COC(=O)C([NH3+])Br	N	210.9
COC(=[OH+])COC(=O)C(N)Br	O	200.6
COC(=O)COC(=[OH+])C(N)Br	O	199.7

**C=CCC=CCO**

ion formed	atom	proton affinity (kcal/mol)
C=CCC=CC[OH2+]	O	196.8